Isomers, computed (isolated molecules, 298.15 K, ±0.015 eV)

C10H21BO2S

isomer	relative enthalpy (eV)
CC(C)[C@]1([C@H](C)B(O)O)CCCSC1	0.108
CC(C)[C@]1([C@@H](C)B(O)O)CCCSC1	0.000

C5H13N3O2

isomer	relative enthalpy (eV)
NCCCCCN[N+](=O)[O-]	3.735
CN(C)CNC(=O)NCO	0.272
CN(C)[C@H](N)C(=O)NCO	0.527
CN(C)C[C@H](N)C[N+](=O)[O-]	3.649
COCNC(=O)NCCN	0.445
CN(C)CNC(=O)[C@H](N)O	0.431
CN(C)C[C@](N)(O)C(N)=O	0.174
COCNC(=O)[C@H](N)CN	0.570
NCCNC(=O)OCCN	0.191
NCCNC(=O)NCCO	0.000
CN(C)CNC(=O)OCN	0.396
CN(C)COC(=O)NCN	0.401